Reaction enthalpies from bond strengths (computed, gas phase, 298.15 K, bond dissociation enthalpies in kcal/mol, machine-learned potential, ±0.6 kcal/mol)

N#Cc1ccc(C(C(=O)O)C(=O)O)cc1 + OO → N#Cc1ccc(O)cc1 + O=C(O)C(O)C(=O)O
Broken: C-C in N#Cc1ccc(C(C(=O)O)C(=O)O)cc1 93.2, O-O in OO 50.1
Formed: C-O in N#Cc1ccc(O)cc1 112.5, C-O in O=C(O)C(O)C(=O)O 89.4
ΔH = 143.3 - 201.9 = -58.6 kcal/mol

NCC(C(=O)O)C(=O)O + F → O=C(O)C(F)C(=O)O + CN
Broken: C-C in NCC(C(=O)O)C(=O)O 79.1, F-H in F 136.3
Formed: C-F in O=C(O)C(F)C(=O)O 96.5, C-H in CN 92.7
ΔH = 215.4 - 189.2 = 26.2 kcal/mol